Geometry, computed (gas phase, Å, at the energy minimum)

O=C(S)C(=O)Cc1ccccc1, C9H8O2S:

Rotational constants (GHz): 1.549, 0.482, 0.446

20
C9H8O2S
O 2.49 1.39 -0.70
C 1.85 1.05 -1.67
S 2.58 0.37 -3.11
C 0.31 1.22 -1.69
O -0.32 1.01 -2.71
C -0.31 1.60 -0.38
C -0.47 0.34 0.46
C -1.53 -0.53 0.20
C -1.68 -1.69 0.94
C -0.77 -2.01 1.94
C 0.30 -1.15 2.20
C 0.44 0.02 1.46
H 1.41 0.28 -3.76
H 0.32 2.31 0.14
H -1.28 2.04 -0.59
H -2.24 -0.29 -0.58
H -2.51 -2.36 0.73
H -0.88 -2.91 2.52
H 1.01 -1.38 2.97
H 1.28 0.68 1.64

C#C[C@H]1C[C@H](C(C)C)[C@H](OC[C@H]2CCCCSC2)S1, C16H26OS2:

Rotational constants (GHz): 0.538, 0.161, 0.144

45
C16H26OS2
C -3.16 -5.07 0.55
C -2.34 -4.21 0.79
C -1.35 -3.18 1.04
C -0.68 -2.68 -0.25
C -1.58 -1.59 -0.82
C -1.03 -0.91 -2.07
C -0.91 -1.90 -3.23
C -1.89 0.28 -2.49
C -1.82 -0.63 0.34
O -0.69 0.18 0.48
C -0.85 1.22 1.43
C 0.41 2.06 1.44
C 1.61 1.22 1.88
C 2.84 2.03 2.30
C 3.88 2.27 1.20
C 3.31 2.67 -0.15
S 1.97 3.88 -0.10
C 0.57 2.75 0.09
S -2.13 -1.69 1.80
H -3.88 -5.83 0.36
H -0.61 -3.56 1.75
H -0.54 -3.51 -0.93
H 0.29 -2.24 -0.01
H -2.55 -2.04 -1.07
H -0.03 -0.53 -1.83
H -1.89 -2.32 -3.47
H -0.24 -2.72 -3.00
H -0.54 -1.40 -4.12
H -2.92 -0.05 -2.68
H -1.91 1.05 -1.73
H -1.51 0.72 -3.41
H -2.71 -0.01 0.20
H -1.72 1.83 1.14
H -1.04 0.79 2.42
H 0.26 2.84 2.20
H 1.28 0.61 2.73
H 1.87 0.50 1.09
H 2.51 2.99 2.69
H 3.34 1.53 3.13
H 4.47 1.36 1.06
H 4.57 3.04 1.54
H 4.09 3.11 -0.78
H 2.92 1.80 -0.69
H -0.31 3.35 -0.12
H 0.64 2.00 -0.70

C#C[C@H]1C[C@H](C(C)C)[C@@H](OC[C@H]2CCCCSC2)S1, C16H26OS2:

Rotational constants (GHz): 0.517, 0.156, 0.134

45
C16H26OS2
C 2.09 -2.35 -4.10
C 1.00 -2.57 -3.63
C -0.31 -2.85 -3.05
C -0.20 -3.55 -1.69
C 0.20 -2.47 -0.70
C 0.23 -2.89 0.78
C 1.43 -3.79 1.07
C -1.06 -3.57 1.24
C -0.68 -1.25 -0.94
O 0.08 -0.11 -0.65
C -0.69 1.08 -0.62
C 0.19 2.22 -0.14
C -0.59 3.52 -0.31
C -0.03 4.75 0.42
C -0.62 4.97 1.82
C -0.17 4.00 2.89
S -0.51 2.25 2.59
C 0.69 1.95 1.27
S -1.27 -1.34 -2.68
H 3.04 -2.15 -4.51
H -0.90 -3.44 -3.75
H -1.18 -3.96 -1.44
H 0.52 -4.37 -1.73
H 1.21 -2.14 -0.97
H 0.36 -1.97 1.35
H 2.36 -3.31 0.78
H 1.48 -4.04 2.13
H 1.35 -4.73 0.52
H -1.17 -4.55 0.79
H -1.95 -2.98 0.99
H -1.05 -3.70 2.32
H -1.58 -1.26 -0.31
H -1.08 1.29 -1.62
H -1.54 0.96 0.07
H 1.07 2.24 -0.79
H -0.64 3.74 -1.38
H -1.62 3.37 0.02
H -0.25 5.64 -0.17
H 1.06 4.69 0.48
H -1.71 4.93 1.74
H -0.36 5.97 2.15
H 0.91 4.09 3.07
H -0.67 4.22 3.83
H 1.57 2.56 1.50
H 1.00 0.91 1.35

C#C[C@H]1C[C@@H](C(C)C)[C@H](OC[C@@H]2CCCCSC2)S1, C16H26OS2:

Rotational constants (GHz): 0.561, 0.143, 0.121

45
C16H26OS2
C -4.62 1.93 4.21
C -3.91 1.32 3.45
C -3.06 0.58 2.52
C -3.61 0.51 1.10
C -2.47 -0.02 0.24
C -2.69 0.01 -1.27
C -3.12 1.37 -1.79
C -3.70 -1.06 -1.69
C -1.18 0.71 0.65
O -0.13 -0.21 0.58
C 1.15 0.39 0.68
C 2.21 -0.67 0.49
C 3.57 -0.03 0.80
C 4.81 -0.81 0.32
C 5.30 -0.42 -1.07
C 4.45 -0.90 -2.24
S 2.74 -0.32 -2.26
C 2.10 -1.31 -0.89
S -1.45 1.42 2.32
H -5.24 2.47 4.87
H -2.89 -0.42 2.91
H -3.91 1.51 0.79
H -4.49 -0.14 1.06
H -2.29 -1.06 0.54
H -1.73 -0.25 -1.72
H -4.14 1.61 -1.48
H -2.47 2.17 -1.45
H -3.10 1.38 -2.88
H -3.38 -2.05 -1.36
H -3.80 -1.08 -2.78
H -4.68 -0.86 -1.27
H -0.96 1.56 -0.01
H 1.25 0.87 1.66
H 1.25 1.16 -0.09
H 2.02 -1.46 1.23
H 3.60 0.96 0.35
H 3.63 0.11 1.88
H 5.62 -0.61 1.02
H 4.63 -1.89 0.37
H 5.40 0.66 -1.11
H 6.31 -0.83 -1.21
H 4.43 -1.99 -2.28
H 4.88 -0.54 -3.18
H 1.05 -1.51 -1.10
H 2.62 -2.27 -0.92

C[S@](=O)COC(=S)Cc1ccc(Cl)cc1, C10H11ClO2S2:

Rotational constants (GHz): 0.623, 0.267, 0.215

26
C10H11ClO2S2
C -1.76 0.50 1.52
S -2.48 -1.06 1.00
O -3.55 -1.41 1.97
C -1.08 -2.10 1.54
O 0.14 -1.71 0.92
C 0.40 -2.13 -0.33
S -0.49 -3.19 -1.18
C 1.62 -1.42 -0.83
C 1.33 0.06 -0.95
C 1.84 0.97 -0.03
C 1.51 2.32 -0.10
C 0.65 2.75 -1.10
Cl 0.23 4.43 -1.20
C 0.13 1.86 -2.03
C 0.47 0.52 -1.95
H -1.53 0.44 2.59
H -0.87 0.70 0.93
H -2.52 1.26 1.34
H -0.96 -1.94 2.61
H -1.34 -3.13 1.31
H 1.90 -1.84 -1.79
H 2.44 -1.57 -0.12
H 2.50 0.63 0.75
H 1.91 3.03 0.61
H -0.54 2.22 -2.80
H 0.05 -0.18 -2.66